**Enthalpies of homolysis, calculated (isolated molecules, 298.15 K, some bonds left out, machine-learned potential, ±2 kJ/mol)**

**CSSCOC(C)=O**

bond,radicals formed,enthalpy of homolysis (kJ/mol)
C-S,methyl radical ([CH3]) + CC(=O)OCS[S],256
S-S,C[S] + CC(=O)OC[S],270
C-S,CS[S] + [CH2]OC(C)=O,242
C-O,[CH2]SSC + CC([O])=O,345
C-C,CSSCO[C]=O + methyl radical ([CH3]),396
C-H,[CH2]SSCOC(C)=O + hydrogen atom ([H]),402
C-H,CSS[CH]OC(C)=O + hydrogen atom ([H]),398
C-H,[CH2]C(=O)OCSSC + hydrogen atom ([H]),412

**CSSCOC(F)(F)F**

bond,radicals formed,enthalpy of homolysis (kJ/mol)
C-S,methyl radical ([CH3]) + FC(F)(F)OCS[S],260
S-S,C[S] + FC(F)(F)OC[S],273
C-S,CS[S] + [CH2]OC(F)(F)F,242
C-O,[CH2]SSC + [O]C(F)(F)F,381
C-F,CSSCO[C](F)F + fluorine atom ([F]),531
C-H,[CH2]SSCOC(F)(F)F + hydrogen atom ([H]),403
C-H,CSS[CH]OC(F)(F)F + hydrogen atom ([H]),399